Enthalpies of isomers (calculated, isolated molecules, 298.15 K)

**C14H17ClO (±1.1 kJ/mol)**

isomer	enthalpy above the lowest of these (kJ/mol)
CC(C)[C@H]1CC[C@H](c2ccc(Cl)cc2)C1=O	0
CC(C)[C@H]1CC[C@@H](c2ccc(Cl)cc2)C1=O	0

**C9H13ClO2 (±0.9 kJ/mol)**

isomer	enthalpy above the lowest of these (kJ/mol)
O=C(O)C1(Cl)C[C@H]2CCC[C@@H]2C1	40
O=C(O)[C@]1(Cl)C[C@@H]2CCC[C@@H]2C1	0
O=C(O)[C@@]1(Cl)C[C@@H]2CCC[C@@H]2C1	1

**C8H14O2 (±0.8 kJ/mol)**

isomer	enthalpy above the lowest of these (kJ/mol)
CO[C@H]1CCCC[C@H]1C=O	0
CO[C@H]1CCCC[C@@H]1C=O	1

**C12H25N5 (±1.1 kJ/mol)**

isomer	enthalpy above the lowest of these (kJ/mol)
C1CNCN(CN[C@H]2CCN[C@@H]3CCN[C@H]32)C1	34
C1CNCN(CN[C@H]2CCN[C@H]3CCN[C@H]32)C1	6
C1CNCN(CN[C@H]2CCN[C@@H]3CCN[C@@H]32)C1	15
C1CNCN(CN[C@H]2CCN[C@H]3CCN[C@@H]32)C1	0

**C13H11N (±1 kJ/mol)**

isomer	enthalpy above the lowest of these (kJ/mol)
C1=C[C@H]2C(=C1)C=C[C@@H]2c1ccncc1	0
C1=C[C@H]2C(=C1)C=C[C@H]2c1ccncc1	1

**C8H11NO3 (±2 kJ/mol)**

isomer	enthalpy above the lowest of these (kJ/mol)
N#CCC[C@H](CC=O)CC(=O)O	0
C#CCC(=O)N(C)CC(=O)OC	164
CC(C)(C)c1cocc1[N+](=O)[O-]	337
COC(=O)[C@](O)(C#N)CC1CC1	128

**C19H22FNO2 (±1.4 kJ/mol)**

isomer	enthalpy above the lowest of these (kJ/mol)
C#Cc1ccc([C@H](C)[C@H]2CCCCC[C@H]3C[C@@H]32)c(F)c1[N+](=O)[O-]	8
C#Cc1ccc([C@H](C)[C@H]2CCCCC[C@@H]3C[C@@H]32)c(F)c1[N+](=O)[O-]	0
C#Cc1ccc([C@H](C)[C@H]2CCCCC[C@@H]3C[C@H]32)c(F)c1[N+](=O)[O-]	31
C#Cc1ccc([C@H](C)[C@H]2CCCCC[C@H]3C[C@H]32)c(F)c1[N+](=O)[O-]	19

**C7H15NO2 (±0.8 kJ/mol)**

isomer	enthalpy above the lowest of these (kJ/mol)
CO[C@H]1CCC[C@H](OC)N1	0
CO[C@H]1CCC[C@@H](OC)N1	6